Reaction enthalpies from bond strengths (computed, isolated molecules, 298.15 K, bond dissociation enthalpies in kJ/mol, machine-learned potential, ±2 kJ/mol):

CCC=CC=CC=O + BrBr (bromine) → O=CC=CBr + CCC=CBr
Broken: C-C in CCC=CC=CC=O 500.3, Br-Br in BrBr (bromine) 192.5
Formed: C-Br in O=CC=CBr 335.5, C-Br in CCC=CBr 340.0
ΔH = 692.8 - 675.5 = 17.3 kJ/mol

COCC=CC=CC=O + O (water) → CO (methanol) + O=CC=CC=CCO
Broken: C-O in COCC=CC=CC=O 352.2, O-H in O (water) 496.4
Formed: C-O in CO (methanol) 384.1, O-H in O=CC=CC=CCO 443.0
ΔH = 848.6 - 827.1 = 21.5 kJ/mol

O=CC=CC=CC(F)F + N (ammonia) → NC=CC=CC(F)F + C=O (formaldehyde)
Broken: C-C in O=CC=CC=CC(F)F 409.1, N-H in N (ammonia) 448.6
Formed: C-N in NC=CC=CC(F)F 438.4, C-H in C=O (formaldehyde) 368.5
ΔH = 857.7 - 806.9 = 50.8 kJ/mol

O=CC=CC=CC=O + CCl (chloromethane) → CC(=O)C=CC=CC=O + Cl (hydrogen chloride)
Broken: C-H in O=CC=CC=CC=O 379.6, C-Cl in CCl (chloromethane) 349.7
Formed: C-C in CC(=O)C=CC=CC=O 355.4, H-Cl in Cl (hydrogen chloride) 431.1
ΔH = 729.3 - 786.5 = -57.2 kJ/mol